Bond strengths (computed, isolated molecules, 298.15 K, some bonds left out, ±0.5 kcal/mol)

ClC1CCC1 (chlorocyclobutane)

bond,radicals formed,bond dissociation enthalpy (kcal/mol)
C-Cl,[Cl] (chlorine atom) + [CH]1CCC1,87.2
C-H,Cl[C]1CCC1 + [H] (hydrogen atom),97.4
C-H,ClC1[CH]CC1 + [H] (hydrogen atom),100.5
C-H,ClC1C[CH]C1 + [H] (hydrogen atom),100.8

CCCCc1cccc(C)c1

bond,radicals formed,bond dissociation enthalpy (kcal/mol)
C-C,[CH3] (methyl radical) + [CH2]CCc1cccc(C)c1,89.4
C-C,[CH2]C (ethyl radical) + [CH2]Cc1cccc(C)c1,89.0
C-C,[CH2]CC + [CH2]c1cccc(C)c1,77.1
C-C,[CH2]CCC + Cc1c[c]ccc1,102.5
C-C,CCCCc1c[c]ccc1 + [CH3] (methyl radical),102.9
C-H,[CH2]CCCc1cccc(C)c1 + [H] (hydrogen atom),101.1
C-H,C[CH]CCc1cccc(C)c1 + [H] (hydrogen atom),98.7
C-H,CC[CH]Cc1cccc(C)c1 + [H] (hydrogen atom),99.3
C-H,CCC[CH]c1cccc(C)c1 + [H] (hydrogen atom),88.1
C-H,CCCCc1[c]ccc(C)c1 + [H] (hydrogen atom),112.7
C-H,CCCCc1c[c]cc(C)c1 + [H] (hydrogen atom),112.3
C-H,CCCCc1cc[c]c(C)c1 + [H] (hydrogen atom),112.8
C-H,[CH2]c1cccc(CCCC)c1 + [H] (hydrogen atom),89.4
C-H,CCCCc1[c]c(C)ccc1 + [H] (hydrogen atom),112.3

CC1(N)NC1Cl

bond,radicals formed,bond dissociation enthalpy (kcal/mol)
C-C,[CH3] (methyl radical) + N[C]1NC1Cl,92.7
C-N,C[C]1NC1Cl + [NH2] (amino radical),93.2
C-Cl,CC1(N)[CH]N1 + [Cl] (chlorine atom),88.6
C-H,[CH2]C1(N)NC1Cl + [H] (hydrogen atom),100.2
N-H,CC1([NH])NC1Cl + [H] (hydrogen atom),97.3
N-H,CC1(N)[N]C1Cl + [H] (hydrogen atom),96.2
C-H,CC1(N)N[C]1Cl + [H] (hydrogen atom),100.4

CSc1ncccc1F

bond,radicals formed,bond dissociation enthalpy (kcal/mol)
C-S,[CH3] (methyl radical) + Fc1cccnc1[S],74.4
C-S,C[S] + Fc1[c]nccc1,84.6
C-F,CSc1[c]cccn1 + [F] (fluorine atom),125.2
C-H,[CH2]Sc1ncccc1F + [H] (hydrogen atom),95.0
C-H,CSc1n[c]ccc1F + [H] (hydrogen atom),108.7
C-H,CSc1nc[c]cc1F + [H] (hydrogen atom),114.0
C-H,CSc1ncc[c]c1F + [H] (hydrogen atom),114.8

COC1(C(=O)O)CCOC(Br)C1

bond,radicals formed,bond dissociation enthalpy (kcal/mol)
C-O,[CH3] (methyl radical) + [O]C1(C(=O)O)CCOC(Br)C1,82.9
C-O,C[O] (methoxy radical) + O=C(O)[C]1CCOC(Br)C1,73.3
C-C,CO[C]1CCOC(Br)C1 + O=[C]O,82.8
C-O,COC1([C]=O)CCOC(Br)C1 + [OH] (hydroxyl radical),106.6
C-Br,COC1(C(=O)O)C[CH]OCC1 + [Br] (bromine atom),67.8
C-H,[CH2]OC1(C(=O)O)CCOC(Br)C1 + [H] (hydrogen atom),94.4
O-H,COC1(C([O])=O)CCOC(Br)C1 + [H] (hydrogen atom),108.1
C-H,COC1(C(=O)O)[CH]COC(Br)C1 + [H] (hydrogen atom),100.3
C-H,COC1(C(=O)O)C[CH]OC(Br)C1 + [H] (hydrogen atom),96.4
C-H,COC1(C(=O)O)CCO[C](Br)C1 + [H] (hydrogen atom),95.0

O=CC1CCCN1

bond,radicals formed,bond dissociation enthalpy (kcal/mol)
C-C,[CH]=O (formyl radical) + [CH]1CCCN1,76.3
C-H,O=[C]C1CCCN1 + [H] (hydrogen atom),89.2
C-H,O=C[C]1CCCN1 + [H] (hydrogen atom),72.3
C-H,O=CC1[CH]CCN1 + [H] (hydrogen atom),97.5
C-H,O=CC1C[CH]CN1 + [H] (hydrogen atom),98.0
C-H,O=CC1CC[CH]N1 + [H] (hydrogen atom),92.0
N-H,O=CC1CCC[N]1 + [H] (hydrogen atom),93.6

C#CC1CC(C(C)(C)C)CO1

bond,radicals formed,bond dissociation enthalpy (kcal/mol)
C-C,[C]#C + CC(C)(C)C1C[CH]OC1,118.3
C-C,C#CC1C[CH]CO1 + C[C](C)C (tert-butyl radical),83.8
C-C,C#CC1CC([C](C)C)CO1 + [CH3] (methyl radical),86.5
C-H,[C]#CC1CC(C(C)(C)C)CO1 + [H] (hydrogen atom),132.6
C-H,C#C[C]1CC(C(C)(C)C)CO1 + [H] (hydrogen atom),82.6
C-H,C#CC1[CH]C(C(C)(C)C)CO1 + [H] (hydrogen atom),98.6
C-H,C#CC1C[C](C(C)(C)C)CO1 + [H] (hydrogen atom),96.0
C-H,C#CC1CC(C([CH2])(C)C)CO1 + [H] (hydrogen atom),102.1
C-H,C#CC1CC(C(C)(C)C)[CH]O1 + [H] (hydrogen atom),93.7

C=CC1C=CC(c2ccc(C)cc2)C=C1

bond,radicals formed,bond dissociation enthalpy (kcal/mol)
C-C,[CH]=C (vinyl radical) + Cc1ccc(C2C=C[CH]C=C2)cc1,75.9
C-C,C=CC1C=C[CH]C=C1 + Cc1cc[c]cc1,78.9
C-C,C=CC1C=CC(c2cc[c]cc2)C=C1 + [CH3] (methyl radical),103.3
C-H,[CH]=CC1C=CC(c2ccc(C)cc2)C=C1 + [H] (hydrogen atom),111.2
C-H,C=[C]C1C=CC(c2ccc(C)cc2)C=C1 + [H] (hydrogen atom),108.4
C-H,C=C[C]1C=CC(c2ccc(C)cc2)C=C1 + [H] (hydrogen atom),67.4
C-H,C=CC1[C]=CC(c2ccc(C)cc2)C=C1 + [H] (hydrogen atom),110.0
C-H,C=CC1C=[C]C(c2ccc(C)cc2)C=C1 + [H] (hydrogen atom),110.2
C-H,C=CC1C=C[C](c2ccc(C)cc2)C=C1 + [H] (hydrogen atom),70.6
C-H,C=CC1C=CC(c2[c]cc(C)cc2)C=C1 + [H] (hydrogen atom),112.4
C-H,C=CC1C=CC(c2c[c]c(C)cc2)C=C1 + [H] (hydrogen atom),112.2
C-H,[CH2]c1ccc(C2C=CC(C=C)C=C2)cc1 + [H] (hydrogen atom),89.3